Computed conformers (gas phase, atoms numbered as in the SMILES, hydrogens last, machine-learned potential, ±0.4 kJ/mol)

C=CC[SiH2]OCS(C)(=O)=O:

conformer	shape	energy above the lowest (kJ/mol)
1	C1-C2-C3-Si4 -111°; C2-C3-Si4-O5 54°; C3-Si4-O5-C6 96°; Si4-O5-C6-S7 -92°; O5-C6-S7-C8 -58°	0.00
2	C1-C2-C3-Si4 -117°; C2-C3-Si4-O5 56°; C3-Si4-O5-C6 29°; Si4-O5-C6-S7 70°; O5-C6-S7-C8 61°	1.92
3	C1-C2-C3-Si4 -96°; C2-C3-Si4-O5 -177°; C3-Si4-O5-C6 107°; Si4-O5-C6-S7 -83°; O5-C6-S7-C8 -60°	3.23
4	C1-C2-C3-Si4 -96°; C2-C3-Si4-O5 -48°; C3-Si4-O5-C6 -90°; Si4-O5-C6-S7 97°; O5-C6-S7-C8 59°	3.43
5	C1-C2-C3-Si4 101°; C2-C3-Si4-O5 171°; C3-Si4-O5-C6 111°; Si4-O5-C6-S7 -82°; O5-C6-S7-C8 -62°	3.56

C=C[SiH2]OCC=O:

conformer	shape	energy above the lowest (kJ/mol)
1	C1-C2-Si3-O4 -116°; C2-Si3-O4-C5 -105°; Si3-O4-C5-C6 52°; O4-C5-C6-O7 -8°	0.00
2	C1-C2-Si3-O4 -116°; C2-Si3-O4-C5 47°; Si3-O4-C5-C6 -88°; O4-C5-C6-O7 5°	4.06
3	C1-C2-Si3-O4 -120°; C2-Si3-O4-C5 -174°; Si3-O4-C5-C6 175°; O4-C5-C6-O7 -179°	6.18
4	C1-C2-Si3-O4 -14°; C2-Si3-O4-C5 -73°; Si3-O4-C5-C6 -177°; O4-C5-C6-O7 -176°	6.99
5	C1-C2-Si3-O4 -120°; C2-Si3-O4-C5 88°; Si3-O4-C5-C6 78°; O4-C5-C6-O7 -6°	7.41

C=C[SiH2]OCCOC:

conformer	shape	energy above the lowest (kJ/mol)
1	C1-C2-Si3-O4 3°; C2-Si3-O4-C5 -154°; Si3-O4-C5-C6 -69°; O4-C5-C6-O7 66°; C5-C6-O7-C8 -169°	0.00
2	C1-C2-Si3-O4 -9°; C2-Si3-O4-C5 -70°; Si3-O4-C5-C6 152°; O4-C5-C6-O7 -72°; C5-C6-O7-C8 175°	2.90
3	C1-C2-Si3-O4 -118°; C2-Si3-O4-C5 63°; Si3-O4-C5-C6 -177°; O4-C5-C6-O7 -178°; C5-C6-O7-C8 -178°	4.71
4	C1-C2-Si3-O4 118°; C2-Si3-O4-C5 -64°; Si3-O4-C5-C6 -109°; O4-C5-C6-O7 -179°; C5-C6-O7-C8 179°	6.08
5	C1-C2-Si3-O4 0°; C2-Si3-O4-C5 -180°; Si3-O4-C5-C6 180°; O4-C5-C6-O7 -180°; C5-C6-O7-C8 180°	6.79